Conformers, calculated (isolated molecules, atoms numbered as in the SMILES, hydrogens last, from a machine-learned potential, ±0.4 kJ/mol)

CC(C)C[C@@](N)(O)C1CC1

conformer,shape,ΔE (kJ/mol)
1,C1-C2-C4-C5 69°; C2-C4-C5-N6 177°; C4-C5-N6-H20 -164°; C4-C5-O7-H22 -81°; C4-C5-C8-C9 -95°,0.0
2,C1-C2-C4-C5 -67°; C2-C4-C5-N6 -48°; C4-C5-N6-H20 69°; C4-C5-O7-H22 -172°; C4-C5-C8-C9 -79°,1.9
3,C1-C2-C4-C5 65°; C2-C4-C5-N6 166°; C4-C5-N6-H20 49°; C4-C5-O7-H22 166°; C4-C5-C8-C9 148°,1.9
4,C1-C2-C4-C5 169°; C2-C4-C5-N6 -49°; C4-C5-N6-H20 -48°; C4-C5-O7-H22 171°; C4-C5-C8-C9 169°,4.3
5,C1-C2-C4-C5 62°; C2-C4-C5-N6 171°; C4-C5-N6-H20 -52°; C4-C5-O7-H22 179°; C4-C5-C8-C9 162°,4.7

C#CCOC(=N)CCC(=O)O

conformer,shape,ΔE (kJ/mol)
1,C2-C3-O4-C5 179°; C3-O4-C5-N6 1°; O4-C5-C7-C8 85°; C5-C7-C8-C9 73°; C7-C8-C9-O10 15°,0.0
2,C2-C3-O4-C5 179°; C3-O4-C5-N6 0°; O4-C5-C7-C8 57°; C5-C7-C8-C9 -179°; C7-C8-C9-O10 4°,1.7
3,C2-C3-O4-C5 -82°; C3-O4-C5-N6 -2°; O4-C5-C7-C8 76°; C5-C7-C8-C9 72°; C7-C8-C9-O10 15°,3.3
4,C2-C3-O4-C5 69°; C3-O4-C5-N6 0°; O4-C5-C7-C8 -168°; C5-C7-C8-C9 -79°; C7-C8-C9-O10 -112°; hydrogen bond O11-H···N6 1.80 Å,5.5

C=C(C)[C@@H](Br)CCN

conformer,shape,ΔE (kJ/mol)
1,C1-C2-C4-Br5 112°; C2-C4-C6-C7 169°; C4-C6-C7-N8 -62°; C6-C7-N8-H19 -75°,0.0
2,C1-C2-C4-Br5 113°; C2-C4-C6-C7 63°; C4-C6-C7-N8 63°; C6-C7-N8-H19 -173°,0.4
3,C1-C2-C4-Br5 112°; C2-C4-C6-C7 62°; C4-C6-C7-N8 -179°; C6-C7-N8-H19 -64°,3.4
4,C1-C2-C4-Br5 113°; C2-C4-C6-C7 68°; C4-C6-C7-N8 -75°; C6-C7-N8-H19 74°,3.6
5,C1-C2-C4-Br5 110°; C2-C4-C6-C7 170°; C4-C6-C7-N8 -178°; C6-C7-N8-H19 -68°,4.4

COOC(=O)CBr

conformer,shape,ΔE (kJ/mol)
1,C1-O2-O3-C4 -89°; O2-O3-C4-O5 1°; O3-C4-C6-Br7 -89°,0.0
2,C1-O2-O3-C4 -130°; O2-O3-C4-O5 -177°; O3-C4-C6-Br7 77°,4.7
3,C1-O2-O3-C4 134°; O2-O3-C4-O5 178°; O3-C4-C6-Br7 -180°,10.8
4,C1-O2-O3-C4 141°; O2-O3-C4-O5 -179°; O3-C4-C6-Br7 77°,11.0

CC(=O)OCO

conformer,shape,ΔE (kJ/mol)
1,C1-C2-O4-C5 -179°; C2-O4-C5-O6 -68°; O4-C5-O6-H12 74°; hydrogen bond O6-H···O3 2.21 Å,0.0
2,C1-C2-O4-C5 180°; C2-O4-C5-O6 -178°; O4-C5-O6-H12 -69°,15.8

CC(C)CC(=S)C(=O)O

conformer,shape,ΔE (kJ/mol)
1,C1-C2-C4-C5 172°; C2-C4-C5-S6 105°; C4-C5-C7-O8 -4°; C5-C7-O9-H19 1°,0.0
2,C1-C2-C4-C5 -69°; C2-C4-C5-S6 88°; C4-C5-C7-O8 -7°; C5-C7-O9-H19 2°,5.2